# Bond strengths (computed, isolated molecules, 298.15 K, some bonds left out, from a machine-learned potential, ±0.03 eV)

## C(#CN1CCC2CCCCC21)C1CCCNC1

bond	radicals formed	bond dissociation enthalpy (eV)
C-H	C(#CN1CCC2CCCCC21)[C]1CCCNC1 + hydrogen atom, [H]	3.761
C-H	C(#CN1[CH]CC2CCCCC21)C1CCCNC1 + hydrogen atom, [H]	3.980
C-H	C(#CN1CCC2CCCCC21)C1[CH]NCCC1 + hydrogen atom, [H]	4.028
C-H	C(#CN1CCC2CCCCC21)C1CC[CH]NC1 + hydrogen atom, [H]	4.032
C-H	C(#CN1CCC2CCCC[C]21)C1CCCNC1 + hydrogen atom, [H]	4.064
N-H	C(#CN1CCC2CCCCC21)C1CCC[N]C1 + hydrogen atom, [H]	4.081
C-H	C(#CN1CC[C]2CCCCC21)C1CCCNC1 + hydrogen atom, [H]	4.144
C-H	C(#CN1CCC2C[CH]CCC21)C1CCCNC1 + hydrogen atom, [H]	4.275
C-H	C(#CN1CCC2[CH]CCCC21)C1CCCNC1 + hydrogen atom, [H]	4.302
C-H	C(#CN1CCC2CC[CH]CC21)C1CCCNC1 + hydrogen atom, [H]	4.312
C-H	C(#CN1C[CH]C2CCCCC21)C1CCCNC1 + hydrogen atom, [H]	4.342
C-H	C(#CN1CCC2CCC[CH]C21)C1CCCNC1 + hydrogen atom, [H]	4.351
C-C	[C]#CN1CCC2CCCCC21 + [CH]1CCCNC1	4.372
C-H	C(#CN1CCC2CCCCC21)C1[CH]CCNC1 + hydrogen atom, [H]	4.376
C-H	C(#CN1CCC2CCCCC21)C1C[CH]CNC1 + hydrogen atom, [H]	4.378
C-N	[C]#CC1CCCNC1 + C1CCC2[N]CCC2C1	4.803

## C(#CN1CCCSC1)c1cncc2cn[nH]c12

bond	radicals formed	bond dissociation enthalpy (eV)
C-H	C(#CN1[CH]SCCC1)c1cncc2cn[nH]c12 + hydrogen atom, [H]	3.947
C-H	C(#CN1CC[CH]SC1)c1cncc2cn[nH]c12 + hydrogen atom, [H]	4.058
C-H	C(#CN1[CH]CCSC1)c1cncc2cn[nH]c12 + hydrogen atom, [H]	4.123
C-H	C(#CN1C[CH]CSC1)c1cncc2cn[nH]c12 + hydrogen atom, [H]	4.225
N-H	C(#CN1CCCSC1)c1cncc2c1[N]N=C2 + hydrogen atom, [H]	4.310
C-H	C(#CN1CCCSC1)c1cn[c]c2cn[nH]c12 + hydrogen atom, [H]	4.628
C-H	C(#CN1CCCSC1)c1[c]ncc2cn[nH]c12 + hydrogen atom, [H]	4.634
C-N	[C]#Cc1cncc2cn[nH]c12 + C1C[N]CSC1	4.805
C-H	C(#CN1CCCSC1)c1cncc2[c]n[nH]c12 + hydrogen atom, [H]	5.086
C-C	[C]#CN1CCCSC1 + [c]1cncc2cn[nH]c12	5.392

## C(#CN1COCC2CCCCCC21)c1ccsc1

bond	radicals formed	bond dissociation enthalpy (eV)
C-H	C(#CN1COCC2CCCCC[C]21)c1ccsc1 + hydrogen atom, [H]	3.975
C-H	C(#CN1[CH]OCC2CCCCCC21)c1ccsc1 + hydrogen atom, [H]	4.075
C-H	C(#CN1COCC2[CH]CCCCC21)c1ccsc1 + hydrogen atom, [H]	4.144
C-H	C(#CN1COC[C]2CCCCCC21)c1ccsc1 + hydrogen atom, [H]	4.168
C-H	C(#CN1CO[CH]C2CCCCCC21)c1ccsc1 + hydrogen atom, [H]	4.172
C-H	C(#CN1COCC2CCCC[CH]C21)c1ccsc1 + hydrogen atom, [H]	4.197
C-H	C(#CN1COCC2C[CH]CCCC21)c1ccsc1 + hydrogen atom, [H]	4.219
C-H	C(#CN1COCC2CCC[CH]CC21)c1ccsc1 + hydrogen atom, [H]	4.265
C-H	C(#CN1COCC2CC[CH]CCC21)c1ccsc1 + hydrogen atom, [H]	4.268
C-N	[C]#Cc1ccsc1 + C1CCC2COC[N]C2CC1	4.862
C-H	C(#CN1COCC2CCCCCC21)c1[c]csc1 + hydrogen atom, [H]	5.037
C-H	C(#CN1COCC2CCCCCC21)c1c[c]sc1 + hydrogen atom, [H]	5.091
C-H	C(#CN1COCC2CCCCCC21)c1[c]scc1 + hydrogen atom, [H]	5.145
C-C	[C]#CN1COCC2CCCCCC21 + [c]1ccsc1	5.355

## C(#Cc1cccc2nc[nH]c12)COc1cnccn1

bond	radicals formed	bond dissociation enthalpy (eV)
C-O	[CH2]C#Cc1cccc2nc[nH]c12 + [O]c1cnccn1	2.565
C-H	C(#Cc1cccc2nc[nH]c12)[CH]Oc1cnccn1 + hydrogen atom, [H]	3.707
N-H	C(#Cc1cccc2c1[N]C=N2)COc1cnccn1 + hydrogen atom, [H]	4.439
C-O	[O]CC#Cc1cccc2nc[nH]c12 + [c]1cnccn1	4.567
C-H	C(#Cc1cccc2nc[nH]c12)COc1cnc[c]n1 + hydrogen atom, [H]	4.672
C-H	C(#Cc1cccc2nc[nH]c12)COc1[c]nccn1 + hydrogen atom, [H]	4.683
C-H	C(#Cc1cccc2nc[nH]c12)COc1cn[c]cn1 + hydrogen atom, [H]	4.770
C-H	C(#Cc1c[c]cc2nc[nH]c12)COc1cnccn1 + hydrogen atom, [H]	4.910
C-H	C(#Cc1[c]ccc2nc[nH]c12)COc1cnccn1 + hydrogen atom, [H]	4.959
C-H	C(#Cc1cc[c]c2nc[nH]c12)COc1cnccn1 + hydrogen atom, [H]	4.969
C-H	C(#Cc1cccc2n[c][nH]c12)COc1cnccn1 + hydrogen atom, [H]	5.023
C-C	[C]#Cc1cccc2nc[nH]c12 + [CH2]Oc1cnccn1	5.073
C-C	[C]#CCOc1cnccn1 + [c]1cccc2nc[nH]c12	6.256

## C(#Cc1ccns1)c1nc[nH]n1

bond	radicals formed	bond dissociation enthalpy (eV)
N-H	C(#Cc1ccns1)C1=N[N]C=N1 + hydrogen atom, [H]	4.443
C-H	C(#Cc1c[c]ns1)c1nc[nH]n1 + hydrogen atom, [H]	4.813
C-H	C(#Cc1[c]cns1)c1nc[nH]n1 + hydrogen atom, [H]	5.101
C-H	C(#Cc1ccns1)c1n[c][nH]n1 + hydrogen atom, [H]	5.140
C-C	[C]#Cc1ccns1 + [c]1nc[nH]n1	6.178

## C(#Cc1cnnn1CCCc1ccccc1)c1cccnc1

bond	radicals formed	bond dissociation enthalpy (eV)
C-C	[CH2]Cn1nncc1C#Cc1cccnc1 + benzyl radical, [CH2]c1ccccc1	3.553
C-H	C(#Cc1cnnn1CC[CH]c1ccccc1)c1cccnc1 + hydrogen atom, [H]	3.796
C-C	[CH2]n1nncc1C#Cc1cccnc1 + [CH2]Cc1ccccc1	3.861
C-N	C(#Cc1cccnc1)C1=CN=N[N]1 + [CH2]CCc1ccccc1	4.057
C-H	C(#Cc1cnnn1[CH]CCc1ccccc1)c1cccnc1 + hydrogen atom, [H]	4.118
C-H	C(#Cc1cnnn1C[CH]Cc1ccccc1)c1cccnc1 + hydrogen atom, [H]	4.341
C-C	[CH2]CCn1nncc1C#Cc1cccnc1 + phenyl radical, [c]1ccccc1	4.589
C-H	C(#Cc1cnnn1CCCc1ccccc1)c1cc[c]nc1 + hydrogen atom, [H]	4.675
C-H	C(#Cc1cnnn1CCCc1ccccc1)c1[c]nccc1 + hydrogen atom, [H]	4.699
C-H	C(#Cc1cnnn1CCCc1[c]cccc1)c1cccnc1 + hydrogen atom, [H]	4.856
C-H	C(#Cc1cnnn1CCCc1c[c]ccc1)c1cccnc1 + hydrogen atom, [H]	4.882
C-H	C(#Cc1cnnn1CCCc1cc[c]cc1)c1cccnc1 + hydrogen atom, [H]	4.911
C-H	C(#Cc1cnnn1CCCc1ccccc1)c1[c]ccnc1 + hydrogen atom, [H]	4.913
C-H	C(#Cc1cnnn1CCCc1ccccc1)c1c[c]cnc1 + hydrogen atom, [H]	4.914
C-H	C(#Cc1[c]nnn1CCCc1ccccc1)c1cccnc1 + hydrogen atom, [H]	5.188
C-C	[C]#Cc1cnnn1CCCc1ccccc1 + [c]1cccnc1	5.942
C-C	[C]#Cc1cccnc1 + [c]1cnnn1CCCc1ccccc1	6.459